Geometry and vibrations of CC(=O)[C@H](N)[C@H]1CCO[C@H]2C[C@@H](COc3cc(/C=N/O)[nH]n3)C[C@H]12, C16H24N4O4 (computed, isolated molecules, Å, at the energy minimum)

48
CC(=O)[C@H](N)[C@H]1CCO[C@H]2C[C@@H](COc3cc(/C=N/O)[nH]n3)C[C@H]12 C16H24N4O4
N 1.747 -1.361 6.237
H -0.422 2.331 -2.079
C 1.533 1.005 2.419
H -2.207 2.394 1.182
O 2.158 -2.474 6.968
C -2.887 -1.176 -0.876
C 0.042 1.834 -1.223
H -1.519 0.153 -2.899
C 1.819 -0.377 4.103
H 0.025 -0.096 -0.298
N 0.915 1.576 3.441
C 0.930 2.790 0.965
H 1.661 3.416 0.455
O 0.049 -2.818 -4.237
C -0.295 2.596 0.092
H -1.040 -1.461 -6.087
N 1.108 0.711 4.462
H -1.037 -2.242 -1.070
H 1.410 -1.304 -1.276
C 2.148 -1.443 5.027
H -0.663 3.596 -0.145
O 1.587 1.530 1.184
H -2.032 -2.251 -2.519
C 0.400 -0.818 -2.990
C -1.407 1.770 0.787
H -3.393 -2.033 -0.437
C -1.682 -1.623 -1.697
C -0.483 -0.819 -5.413
H 0.857 0.116 -3.334
H 0.723 0.905 5.367
C -1.871 0.812 -0.290
H 2.728 -2.291 4.677
H 1.802 -2.298 7.842
C -0.582 0.461 -1.020
C 2.124 -0.228 2.764
H -1.086 0.037 -5.112
H 0.394 -0.430 -5.935
H 0.673 3.242 1.920
H -0.999 1.187 1.613
H -3.601 -0.652 -1.525
C -0.883 -0.424 -2.216
O -2.534 -0.326 0.206
N 1.382 -1.581 -2.247
H 1.116 1.794 -1.403
H 2.688 -0.891 2.135
H 1.147 -2.565 -2.298
C -0.005 -1.607 -4.223
H -2.538 1.332 -0.998

Vibrational wavenumbers, cm⁻¹: 10, 20, 30, 36, 49, 71, 76, 83, 98, 117, 131, 148, 156, 174, 203, 235, 239, 262, 297, 300, 310, 321, 354, 369, 378, 385, 407, 415, 422, 436, 486, 487, 507, 540, 568, 577, 593, 620, 658, 684, 693, 702, 723, 784, 806, 814, 831, 839, 856, 880, 894, 937, 950, 952, 958, 972, 979, 993, 1003, 1009, 1018, 1031, 1054, 1061, 1082, 1107, 1119, 1136, 1144, 1151, 1163, 1170, 1183, 1191, 1196, 1200, 1206, 1244, 1258, 1272, 1277, 1288, 1289, 1297, 1309, 1316, 1319, 1332, 1344, 1347, 1371, 1374, 1384, 1391, 1396, 1402, 1410, 1416, 1424, 1433, 1461, 1474, 1484, 1487, 1493, 1498, 1505, 1508, 1510, 1556, 1608, 1636, 1690, 1772, 2925, 2976, 2987, 3014, 3016, 3032, 3039, 3045, 3050, 3064, 3068, 3089, 3096, 3112, 3117, 3122, 3131, 3152, 3162, 3275, 3508, 3603, 3690, 3841
Zero-point energy: 1063.0 kJ/mol
Entropy at 298.15 K (vibrations below 60 cm^-1 counted as 60): 674.9 J/(mol K)
Rotational constants (GHz): 0.373, 0.110, 0.102